Computed conformers (gas phase, atoms numbered as in the SMILES, hydrogens last, from a machine-learned potential, ±0.1 kcal/mol)

**CN(C)c1cccc(/C=C/C(N)=O)c1**

conformer,shape,energy above the lowest (kcal/mol)
1,C1-N2-C4-C5 163°; C7-C8-C9-C10 0°; C9-C10-C11-N12 -180°; C10-C11-N12-H26 174°,0.00
2,C1-N2-C4-C5 20°; C7-C8-C9-C10 173°; C9-C10-C11-N12 -180°; C10-C11-N12-H26 -12°,0.27

**O=S(=O)(NC1C[C@@H]2CCC[C@H]2C1)c1cnc2cnncc2c1**

conformer,shape,energy above the lowest (kcal/mol)
1,O1-S2-N4-C5 50°; S2-N4-C5-C6 -147°; O1-S2-C13-C14 169°,0.00
2,O1-S2-N4-C5 -24°; S2-N4-C5-C6 79°; O1-S2-C13-C14 -175°,0.42
3,O1-S2-N4-C5 -24°; S2-N4-C5-C6 81°; O1-S2-C13-C14 -172°,0.44
4,O1-S2-N4-C5 -152°; S2-N4-C5-C6 -72°; O1-S2-C13-C14 -42°,0.68
5,O1-S2-N4-C5 15°; S2-N4-C5-C6 -167°; O1-S2-C13-C14 -179°,0.69